# Conformers of O=CCNS(=O)(=O)c1cccc(Br)c1 (calculated, isolated molecules, atoms numbered as in the SMILES, hydrogens last, from a machine-learned potential, ±0.1 kcal/mol)

conformer: shape, ΔE (kcal/mol)
- 1: O1-C2-C3-N4 5°; C2-C3-N4-S5 103°; C3-N4-S5-O6 -175°; N4-S5-C8-C9 96°, 0.00
- 2: O1-C2-C3-N4 7°; C2-C3-N4-S5 -156°; C3-N4-S5-O6 178°; N4-S5-C8-C9 -100°, 0.10
- 3: O1-C2-C3-N4 5°; C2-C3-N4-S5 -152°; C3-N4-S5-O6 22°; N4-S5-C8-C9 -81°, 0.60
- 4: O1-C2-C3-N4 5°; C2-C3-N4-S5 -152°; C3-N4-S5-O6 157°; N4-S5-C8-C9 -77°, 0.60
- 5: O1-C2-C3-N4 -151°; C2-C3-N4-S5 69°; C3-N4-S5-O6 -51°; N4-S5-C8-C9 -89°, 1.42